Computed bond dissociation enthalpies of CN(C)CC(=O)OCO (gas phase, 298.15 K, some bonds left out, from a machine-learned potential, ±0.02 eV):

bond: radicals formed | bond dissociation enthalpy (eV)
C-N: C[N]C + [CH2]C(=O)OCO | 3.196
C-H: CN(C)[CH]C(=O)OCO + [H] | 3.459
C-N: [CH3] + C[N]CC(=O)OCO | 3.460
C-C: [CH2]N(C)C + O=[C]OCO | 3.651
C-H: [CH2]N(C)CC(=O)OCO + [H] | 4.002
C-O: CN(C)C[C]=O + [O]CO | 4.181
C-H: CN(C)CC(=O)O[CH]O + [H] | 4.256
C-O: [CH2]OC(=O)CN(C)C + [OH] | 4.343
O-H: CN(C)CC(=O)OC[O] + [H] | 4.636